**Enthalpies of isomers of C11H10N2O2, calculated (isolated molecules, 298.15 K, from a machine-learned potential, ±0.2 kcal/mol)**

isomer                            relative enthalpy (kcal/mol)
CC#CC/N=C/c1ccc([N+](=O)[O-])cc1  0.0
CC#CC/N=C\c1ccc([N+](=O)[O-])cc1  5.1